Bonds broken and formed, computed (isolated molecules, 298.15 K, bond dissociation enthalpies in kJ/mol, machine-learned potential, ±2 kJ/mol)

CSCOC(=O)C(N)N + C -> CC(N)N + CSCOC=O
Broken: C-C in CSCOC(=O)C(N)N 357.4, C-H in C 438.0
Formed: C-C in CC(N)N 348.7, C-H in CSCOC=O 410.8
ΔH = 795.4 - 759.5 = 35.9 kJ/mol

N#CCOC(=O)C(N)F + OO -> N#CCOC(=O)C(O)F + NO
Broken: C-N in N#CCOC(=O)C(N)F 369.9, O-O in OO 209.5
Formed: C-O in N#CCOC(=O)C(O)F 404.7, N-O in NO 265.9
ΔH = 579.4 - 670.6 = -91.2 kJ/mol

N#CCOC(=O)C(N)N + C -> CC(=O)OCC#N + NCN
Broken: C-C in N#CCOC(=O)C(N)N 365.8, C-H in C 438.0
Formed: C-C in CC(=O)OCC#N 404.3, C-H in NCN 384.0
ΔH = 803.8 - 788.3 = 15.5 kJ/mol